Reaction energies (computed, isolated molecules, 298.15 K, ±1.8 to 5 kJ/mol)

reaction                                                                                           type                                              reaction enthalpy (kJ/mol)  Gibbs energy of reaction (kJ/mol)
CCc1cc(CC(F)F)c(O)cc1C(=O)CC#N + O[N+](=O)[O-] → CCc1cc(CC(F)F)c(O)c([N+](=O)[O-])c1C(=O)CC#N + O  nitration of the aromatic ring with nitric acid   -127                        -119
CCc1cc(CC(F)F)c(O)cc1C(=O)CC#N + O[N+](=O)[O-] → CCc1c(C(=O)CC#N)cc(O)c(CC(F)F)c1[N+](=O)[O-] + O  nitration of the aromatic ring with nitric acid   -105                        -99
CCc1cc(CC(F)F)c(O)cc1C(=O)CC#N + ClCl → CCc1cc(CC(F)(F)Cl)c(O)cc1C(=O)CC#N + Cl                    chlorination of a saturated carbon                -121                        -117
CCc1cc(CC(F)F)c(O)cc1C(=O)CC#N + ClCl → CCc1c(C(=O)CC#N)cc(O)c(CC(F)F)c1Cl + Cl                    chlorination of the aromatic ring                 -118                        -114
FCC(F)F + C → CCF + FCF                                                                            exchange of groups with methane                   19                          12
FCC(F)F + C → CC(F)F + CF                                                                          exchange of groups with methane                   3                           -1
FCC(F)F + ClCl → FCC(F)(F)Cl + Cl                                                                  chlorination of a saturated carbon                -122                        -118
FCC(F)F + ClCl → FC(F)C(F)Cl + Cl                                                                  chlorination of a saturated carbon                -113                        -110
NC(=O)N1CCC(C2CC2)CC1=O + O → N + O=C(O)N1CCC(C2CC2)CC1=O                                          hydrolysis of the C(=O)-N bond                    5                           8
NC(=O)N1CCC(C2CC2)CC1=O + [H][H] → CCCC1CCN(C(N)=O)C(=O)C1                                         opening of the three-membered ring with hydrogen  -149                        -116
NC(=O)N1CCC(C2CC2)CC1=O + ClCl → NC(=O)N1C(=O)CC(C2CC2)CC1Cl + Cl                                  chlorination of a saturated carbon                -129                        -126
NC(=O)N1CCC(C2CC2)CC1=O + [H][H] → CC(C)C1CCN(C(N)=O)C(=O)C1                                       opening of the three-membered ring with hydrogen  -152                        -118